# Bond strengths, calculated (isolated molecules, 298.15 K, some bonds left out, machine-learned potential, ±2 kJ/mol)

## O=C(CCO)c1ccccc1

bond: radicals formed | bond dissociation enthalpy (kJ/mol)
C-H: O=C(CCO)c1cc[c]cc1 + [H] (hydrogen atom) | 472
C-H: O=C(CCO)c1c[c]ccc1 + [H] (hydrogen atom) | 472
C-H: O=C(CCO)c1[c]cccc1 + [H] (hydrogen atom) | 468
O-H: [O]CCC(=O)c1ccccc1 + [H] (hydrogen atom) | 450
C-C: O=[C]CCO + [c]1ccccc1 (phenyl radical) | 415
C-O: [CH2]CC(=O)c1ccccc1 + [OH] (hydroxyl radical) | 404
C-H: O=C(C[CH]O)c1ccccc1 + [H] (hydrogen atom) | 398
C-H: O=C([CH]CO)c1ccccc1 + [H] (hydrogen atom) | 394
C-C: O=[C]c1ccccc1 + [CH2]CO | 363
C-C: [CH2]C(=O)c1ccccc1 + [CH2]O | 350

## C#CS(C)=O (methylsulfinylacetylene)

C-H: [C]#CS(C)=O + [H] (hydrogen atom) | 533
C-H: C#CS([CH2])=O + [H] (hydrogen atom) | 432
C-S: [C]#C + C[S]=O | 335
C-S: C#C[S]=O + [CH3] (methyl radical) | 212

## CSc1cc2ccc(C(C)(C)C)cc2o1

C-H: CSc1[c]c2ccc(C(C)(C)C)cc2o1 + [H] (hydrogen atom) | 503
C-H: CSc1cc2ccc(C(C)(C)C)[c]c2o1 + [H] (hydrogen atom) | 476
C-H: CSc1cc2[c]cc(C(C)(C)C)cc2o1 + [H] (hydrogen atom) | 473
C-H: CSc1cc2c[c]c(C(C)(C)C)cc2o1 + [H] (hydrogen atom) | 467
C-H: [CH2]C(C)(C)c1ccc2cc(SC)oc2c1 + [H] (hydrogen atom) | 427
C-C: CSc1cc2cc[c]cc2o1 + C[C](C)C (tert-butyl radical) | 411
C-H: [CH2]Sc1cc2ccc(C(C)(C)C)cc2o1 + [H] (hydrogen atom) | 398
C-S: C[S] + CC(C)(C)c1ccc2c[c]oc2c1 | 390
C-C: CSc1cc2ccc([C](C)C)cc2o1 + [CH3] (methyl radical) | 313
C-S: [CH3] (methyl radical) + CC(C)(C)c1ccc2cc([S])oc2c1 | 250

## CC1CCCC(CO)O1

O-H: CC1CCCC(C[O])O1 + [H] (hydrogen atom) | 446
C-H: [CH2]C1CCCC(CO)O1 + [H] (hydrogen atom) | 431
C-H: CC1[CH]CCC(CO)O1 + [H] (hydrogen atom) | 421
C-H: CC1CC[CH]C(CO)O1 + [H] (hydrogen atom) | 421
C-H: CC1C[CH]CC(CO)O1 + [H] (hydrogen atom) | 415
C-O: [CH2]C1CCCC(C)O1 + [OH] (hydroxyl radical) | 405
C-H: CC1CCC[C](CO)O1 + [H] (hydrogen atom) | 403
C-H: C[C]1CCCC(CO)O1 + [H] (hydrogen atom) | 399
C-H: CC1CCCC([CH]O)O1 + [H] (hydrogen atom) | 399
C-C: [CH3] (methyl radical) + OCC1CCC[CH]O1 | 374
C-C: CC1CCC[CH]O1 + [CH2]O | 363

## CS(=O)(=O)c1cc(CN)ccc1C1CC1

C-H: CS(=O)(=O)c1[c]c(CN)ccc1C1CC1 + [H] (hydrogen atom) | 479
C-H: CS(=O)(=O)c1cc(CN)[c]cc1C1CC1 + [H] (hydrogen atom) | 474
C-C: CS(=O)(=O)c1[c]ccc(CN)c1 + [CH]1CC1 | 472
C-H: CS(=O)(=O)c1cc(CN)c[c]c1C1CC1 + [H] (hydrogen atom) | 465
C-H: CS(=O)(=O)c1cc(CN)ccc1C1[CH]C1 + [H] (hydrogen atom) | 452
C-H: [CH2]S(=O)(=O)c1cc(CN)ccc1C1CC1 + [H] (hydrogen atom) | 436
N-H: CS(=O)(=O)c1cc(C[NH])ccc1C1CC1 + [H] (hydrogen atom) | 418
C-H: CS(=O)(=O)c1cc(CN)ccc1[C]1CC1 + [H] (hydrogen atom) | 404
C-C: CS(=O)(=O)c1c[c]ccc1C1CC1 + [CH2]N | 404
C-S: C[S](=O)=O + NCc1c[c]c(C2CC2)cc1 | 341
C-H: CS(=O)(=O)c1cc([CH]N)ccc1C1CC1 + [H] (hydrogen atom) | 334
C-N: [CH2]c1ccc(C2CC2)c(S(C)(=O)=O)c1 + [NH2] (amino radical) | 306
C-S: [CH3] (methyl radical) + NCc1ccc(C2CC2)c([S](=O)=O)c1 | 300

## Oc1nc(Cl)co1

C-H: Oc1nc(Cl)[c]o1 + [H] (hydrogen atom) | 518
C-O: [OH] (hydroxyl radical) + Clc1co[c]n1 | 512
C-Cl: Oc1n[c]co1 + [Cl] (chlorine atom) | 420
O-H: [O]c1nc(Cl)co1 + [H] (hydrogen atom) | 323

## CSCC(=O)N=CC(N)=O

N-H: CSCC(=O)N=CC([NH])=O + [H] (hydrogen atom) | 487
C-H: CSCC(=O)N=[C]C(N)=O + [H] (hydrogen atom) | 432
C-H: [CH2]SCC(=O)N=CC(N)=O + [H] (hydrogen atom) | 396
C-C: [CH]=NC(=O)CSC + N[C]=O | 369
C-H: CS[CH]C(=O)N=CC(N)=O + [H] (hydrogen atom) | 350
C-N: CSC[C]=O + [N]=CC(N)=O | 322
C-S: [CH3] (methyl radical) + NC(=O)C=NC(=O)C[S] | 317
C-S: C[S] + [CH2]C(=O)N=CC(N)=O | 285
C-C: [CH2]SC + NC(=O)C=N[C]=O | 252